Computed conformers (gas phase, atoms numbered as in the SMILES, hydrogens last, machine-learned potential, ±0.1 kcal/mol):

CC(=O)[C@@H](C=O)/C=C/P(C)C

| conformer | shape | ΔE (kcal/mol) |
| --- | --- | --- |
| 1 | C1-C2-C4-C5 103°; C2-C4-C5-O6 -111°; C2-C4-C7-C8 135°; C7-C8-P9-C10 -130° | 0.00 |
| 2 | C1-C2-C4-C5 148°; C2-C4-C5-O6 -130°; C2-C4-C7-C8 -36°; C7-C8-P9-C10 126° | 0.15 |
| 3 | C1-C2-C4-C5 150°; C2-C4-C5-O6 -132°; C2-C4-C7-C8 -29°; C7-C8-P9-C10 133° | 0.21 |
| 4 | C1-C2-C4-C5 -77°; C2-C4-C5-O6 13°; C2-C4-C7-C8 118°; C7-C8-P9-C10 -131° | 0.75 |

CC[C@@H](O)[C@H](O)[N+](=O)[O-]

| conformer | shape | ΔE (kcal/mol) |
| --- | --- | --- |
| 1 | C1-C2-C3-O4 61°; C2-C3-O4-H16 -175°; C2-C3-C5-O6 -75°; C3-C5-O6-H18 -34°; C3-C5-N7-O8 -102°; hydrogen bond O4-H···O9 2.24 Å; hydrogen bond O6-H···O4 2.12 Å | 0.00 |
| 2 | C1-C2-C3-O4 60°; C2-C3-O4-H16 66°; C2-C3-C5-O6 -68°; C3-C5-O6-H18 -128°; C3-C5-N7-O8 -59°; hydrogen bond O6-H···O9 1.92 Å | 1.01 |
| 3 | C1-C2-C3-O4 175°; C2-C3-O4-H16 63°; C2-C3-C5-O6 -64°; C3-C5-O6-H18 -128°; C3-C5-N7-O8 -59°; hydrogen bond O6-H···O9 1.92 Å | 1.29 |
| 4 | C1-C2-C3-O4 62°; C2-C3-O4-H16 173°; C2-C3-C5-O6 -175°; C3-C5-O6-H18 -79°; C3-C5-N7-O8 86° | 1.69 |
| 5 | C1-C2-C3-O4 -61°; C2-C3-O4-H16 175°; C2-C3-C5-O6 -178°; C3-C5-O6-H18 -77°; C3-C5-N7-O8 86° | 1.94 |

O=S(=O)(N[C@@H]1CCCNC1)[C@H]1CCCNC1

| conformer | shape | ΔE (kcal/mol) |
| --- | --- | --- |
| 1 | O1-S2-N4-C5 140°; S2-N4-C5-C6 -86°; O1-S2-C11-C12 170° | 0.00 |
| 2 | O1-S2-N4-C5 -22°; S2-N4-C5-C6 -152°; O1-S2-C11-C12 -178° | 0.72 |
| 3 | O1-S2-N4-C5 -140°; S2-N4-C5-C6 -155°; O1-S2-C11-C12 66° | 1.06 |
| 4 | O1-S2-N4-C5 -153°; S2-N4-C5-C6 -159°; O1-S2-C11-C12 -47° | 1.10 |
| 5 | O1-S2-N4-C5 -152°; S2-N4-C5-C6 -153°; O1-S2-C11-C12 -47° | 1.18 |

C=C[C@@H](OC/C=C/S)C(C)C

| conformer | shape | ΔE (kcal/mol) |
| --- | --- | --- |
| 1 | C1-C2-C3-O4 129°; C2-C3-O4-C5 -69°; C3-O4-C5-C6 -69°; O4-C5-C6-C7 120°; C6-C7-S8-H20 0° | 0.00 |
| 2 | C1-C2-C3-O4 119°; C2-C3-O4-C5 -72°; C3-O4-C5-C6 180°; O4-C5-C6-C7 -3°; C6-C7-S8-H20 -151° | 0.33 |
| 3 | C1-C2-C3-O4 -9°; C2-C3-O4-C5 -83°; C3-O4-C5-C6 -73°; O4-C5-C6-C7 124°; C6-C7-S8-H20 169° | 0.45 |
| 4 | C1-C2-C3-O4 126°; C2-C3-O4-C5 -73°; C3-O4-C5-C6 177°; O4-C5-C6-C7 -4°; C6-C7-S8-H20 -1° | 0.78 |
| 5 | C1-C2-C3-O4 128°; C2-C3-O4-C5 -70°; C3-O4-C5-C6 -178°; O4-C5-C6-C7 1°; C6-C7-S8-H20 151° | 0.81 |

O=C(O)c1cc2ccc(Br)cc2o1

| conformer | shape | ΔE (kcal/mol) |
| --- | --- | --- |
| 1 | O1-C2-O3-H14 0°; O1-C2-C4-C5 0° | 0.00 |
| 2 | O1-C2-O3-H14 0°; O1-C2-C4-C5 -180° | 0.07 |
| 3 | O1-C2-O3-H14 -180°; O1-C2-C4-C5 1° | 1.78 |
| 4 | O1-C2-O3-H14 179°; O1-C2-C4-C5 177° | 5.96 |

C=CCC(=O)C(=O)CN

| conformer | shape | ΔE (kcal/mol) |
| --- | --- | --- |
| 1 | C1-C2-C3-C4 104°; C2-C3-C4-O5 95°; C3-C4-C6-O7 -16°; C4-C6-C8-N9 178°; C6-C8-N9-H17 52° | 0.00 |
| 2 | C1-C2-C3-C4 129°; C2-C3-C4-O5 7°; C3-C4-C6-O7 -1°; C4-C6-C8-N9 180°; C6-C8-N9-H17 56° | 0.05 |
| 3 | C1-C2-C3-C4 108°; C2-C3-C4-O5 -111°; C3-C4-C6-O7 7°; C4-C6-C8-N9 -177°; C6-C8-N9-H17 61° | 0.05 |
| 4 | C1-C2-C3-C4 130°; C2-C3-C4-O5 5°; C3-C4-C6-O7 4°; C4-C6-C8-N9 168°; C6-C8-N9-H17 156° | 0.61 |